# Calculated conformers of C#CC[C@@H](C=O)CC=C (gas phase, atoms numbered as in the SMILES, hydrogens last, ±0.1 kcal/mol)

{"conformer": "1", "shape": "C2-C3-C4-C5 175°; C3-C4-C5-O6 1°; C3-C4-C7-C8 -60°; C4-C7-C8-C9 116°", "relative_energy_kcal_per_mol": 0.00}
{"conformer": "2", "shape": "C2-C3-C4-C5 173°; C3-C4-C5-O6 2°; C3-C4-C7-C8 169°; C4-C7-C8-C9 119°", "relative_energy_kcal_per_mol": 0.51}
{"conformer": "3", "shape": "C2-C3-C4-C5 -67°; C3-C4-C5-O6 135°; C3-C4-C7-C8 58°; C4-C7-C8-C9 109°", "relative_energy_kcal_per_mol": 1.14}
{"conformer": "4", "shape": "C2-C3-C4-C5 173°; C3-C4-C5-O6 9°; C3-C4-C7-C8 174°; C4-C7-C8-C9 -111°", "relative_energy_kcal_per_mol": 1.29}
{"conformer": "5", "shape": "C2-C3-C4-C5 60°; C3-C4-C5-O6 -149°; C3-C4-C7-C8 63°; C4-C7-C8-C9 -117°", "relative_energy_kcal_per_mol": 1.37}